## Acidities (calculated, gas phase, 298.15 K, machine-learned potential, ±2 kJ/mol)

### CC(C)(C)CNC(=O)NCCl

| ion formed | atom | deprotonation enthalpy (kJ/mol) |
| --- | --- | --- |
| CC(C)(C)C[N-]C(=O)NCCl | N | 1457.0 |

### CC(C)(C)CNC(=O)NCO

| ion formed | atom | deprotonation enthalpy (kJ/mol) |
| --- | --- | --- |
| CC(C)(C)C[N-]C(=O)NCO | N | 1474.0 |
| CC(C)(C)CNC(=O)NC[O-] | O | 1481.5 |
| CC(C)(C)CNC(=O)[N-]CO | N | 1481.9 |

### CC(C)(C)CNC(=O)NCS

| ion formed | atom | deprotonation enthalpy (kJ/mol) |
| --- | --- | --- |
| CC(C)(C)CNC(=O)NC[S-] | S | 1437.7 |
| CC(C)(C)CNC(=O)[N-]CS | N | 1470.8 |
| CC(C)(C)C[N-]C(=O)NCS | N | 1471.9 |

### CC(C)(C)CNC(=O)NCS(C)(=O)=O

| ion formed | atom | deprotonation enthalpy (kJ/mol) |
| --- | --- | --- |
| CC(C)(C)CNC(=O)[N-]CS(C)(=O)=O | N | 1433.8 |
| CC(C)(C)C[N-]C(=O)NCS(C)(=O)=O | N | 1439.5 |
| CC(C)(C)CNC(=O)N[CH-]S(C)(=O)=O | C | 1474.2 |
| [CH2-]S(=O)(=O)CNC(=O)NCC(C)(C)C | C | 1483.8 |

### CC(C)(C)CNC(=O)NC[N+](=O)[O-]

| ion formed | atom | deprotonation enthalpy (kJ/mol) |
| --- | --- | --- |
| CC(C)(C)CNC(=O)N[CH-][N+](=O)[O-] | C | 1431.5 |
| CC(C)(C)CNC(=O)[N-]C[N+](=O)[O-] | N | 1436.7 |
| CC(C)(C)C[N-]C(=O)NC[N+](=O)[O-] | N | 1451.1 |

### CC(C)CNC(=O)NCC(C)(C)C

| ion formed | atom | deprotonation enthalpy (kJ/mol) |
| --- | --- | --- |
| CC(C)CNC(=O)[N-]CC(C)(C)C | N | 1495.0 |
| CC(C)C[N-]C(=O)NCC(C)(C)C | N | 1499.5 |

### CC(C)CNC(=O)NCC(N)=O

| ion formed | atom | deprotonation enthalpy (kJ/mol) |
| --- | --- | --- |
| CC(C)CNC(=O)[N-]CC(N)=O | N | 1456.6 |
| CC(C)C[N-]C(=O)NCC(N)=O | N | 1459.3 |
| CC(C)CNC(=O)NCC([NH-])=O | N | 1468.8 |
| CC(C)CNC(=O)N[CH-]C(N)=O | C | 1539.6 |

### CC(C)CNC(=O)NCC=O

| ion formed | atom | deprotonation enthalpy (kJ/mol) |
| --- | --- | --- |
| CC(C)CNC(=O)[N-]CC=O | N | 1470.3 |
| CC(C)C[N-]C(=O)NCC=O | N | 1475.3 |
| CC(C)CNC(=O)N[CH-]C=O | C | 1478.6 |